# Deprotonation enthalpies, computed (isolated molecules, 298.15 K, ±0.5 kcal/mol)

## CSc1nc(N)c[nH]1

| ion formed | atom | deprotonation enthalpy (kcal/mol) |
| --- | --- | --- |
| CSc1nc(N)c[n-]1 | N | 346.1 |
| CSc1nc([NH-])c[nH]1 | N | 373.8 |

## CSc1nc(O)c[nH]1

| ion formed | atom | deprotonation enthalpy (kcal/mol) |
| --- | --- | --- |
| CSc1nc(O)c[n-]1 | N | 344.1 |
| CSc1nc([O-])c[nH]1 | O | 354.5 |

## CSc1nc(OC(C)=O)c[nH]1

| ion formed | atom | deprotonation enthalpy (kcal/mol) |
| --- | --- | --- |
| CSc1nc(OC(C)=O)c[n-]1 | N | 337.0 |
| [CH2-]C(=O)Oc1c[nH]c(SC)n1 | C | 364.5 |

## CSc1nc([N+](=O)[O-])c[nH]1

| ion formed | atom | deprotonation enthalpy (kcal/mol) |
| --- | --- | --- |
| CSc1nc([N+](=O)[O-])c[n-]1 | N | 323.7 |

## Cc1c[nH]c(Br)n1

| ion formed | atom | deprotonation enthalpy (kcal/mol) |
| --- | --- | --- |
| Cc1c[n-]c(Br)n1 | N | 339.6 |

## Cc1c[nH]c(C(C)C)n1

| ion formed | atom | deprotonation enthalpy (kcal/mol) |
| --- | --- | --- |
| Cc1c[n-]c(C(C)C)n1 | N | 350.3 |

## Cc1c[nH]c(C(N)=O)n1

| ion formed | atom | deprotonation enthalpy (kcal/mol) |
| --- | --- | --- |
| Cc1c[n-]c(C(N)=O)n1 | N | 344.7 |
| Cc1c[nH]c(C([NH-])=O)n1 | N | 357.7 |

## Cc1c[nH]c(C)n1

| ion formed | atom | deprotonation enthalpy (kcal/mol) |
| --- | --- | --- |
| Cc1c[n-]c(C)n1 | N | 352.2 |